Molecules in contact (computed, gas phase, best geometry found, against the relaxed molecules far apart, ±0.4 kJ/mol)

{"pair": "FC1C=CC=C1 with C=C", "binding_energy_kj_per_mol": 8.0, "closest_contact": "F···H 2.52 Å"}
{"pair": "N with Nc1ccccc1", "binding_energy_kj_per_mol": 21.2, "closest_contact": "N···H 2.16 Å"}
{"pair": "C with c1ccncc1", "binding_energy_kj_per_mol": 5.6, "closest_contact": "H···C 3.07 Å"}
{"pair": "CC(=O)NC[SiH3] with N", "binding_energy_kj_per_mol": 29.6, "closest_contact": "H···N 2.07 Å"}

17
FC1C=CC=C1 and C=C, binding energy 8.0 kJ/mol
F 1.039 0.269 -1.649
C -0.314 -0.036 -1.684
C -1.148 0.846 -0.795
C -1.923 0.069 -0.025
C -1.597 -1.351 -0.278
C -0.625 -1.426 -1.199
H -0.636 0.074 -2.725
H -1.128 1.922 -0.838
H -2.664 0.407 0.682
H -2.074 -2.183 0.215
H -0.159 -2.312 -1.597
C 2.172 1.158 1.395
C 1.572 0.084 1.904
H 2.763 1.818 2.014
H 2.085 1.399 0.346
H 0.981 -0.574 1.283
H 1.657 -0.165 2.953

18
N and Nc1ccccc1, binding energy 21.2 kJ/mol
N 2.754 2.032 -0.385
H 1.982 2.670 -0.240
H 3.496 2.331 0.233
H 3.083 2.180 -1.330
N 1.498 -0.838 0.049
C 0.113 -0.734 0.093
C -0.660 -1.662 0.797
C -2.046 -1.577 0.793
C -2.694 -0.567 0.090
C -1.929 0.356 -0.616
C -0.543 0.276 -0.620
H 1.984 0.040 -0.090
H 1.893 -1.378 0.800
H -0.167 -2.454 1.347
H -2.622 -2.306 1.346
H -3.772 -0.503 0.089
H -2.414 1.146 -1.173
H 0.044 0.989 -1.183

16
C and c1ccncc1, binding energy 5.6 kJ/mol
C -0.102 -0.380 2.480
H -0.001 0.540 3.049
H -1.062 -0.394 1.973
H 0.692 -0.437 1.739
H -0.035 -1.231 3.151
C 1.000 0.887 -1.171
C -0.271 1.411 -0.980
C -1.351 0.536 -0.939
N -1.239 -0.788 -1.068
C -0.009 -1.277 -1.249
C 1.134 -0.488 -1.308
H 1.864 1.534 -1.209
H -0.429 2.473 -0.867
H -2.354 0.914 -0.792
H 0.063 -2.352 -1.350
H 2.101 -0.945 -1.458